Isomers of C4H10O2S (computed, isolated molecules, 298.15 K, ±0.3 kcal/mol):

isomer: ΔH relative to the lowest isomer listed (kcal/mol)
OCCCOCS: 0.0
COCCSCO: 0.8
COCOCSC: 5.6